Calculated proton affinities (isolated molecules, 298.15 K, machine-learned potential, ±0.02 eV)

**COCOCC(=O)O**

ion formed	atom	proton affinity (eV)
C[OH+]COCC(=O)O	O	8.981
COC[OH+]CC(=O)O	O	8.340

**COCOCC(C)(C)C**

ion formed	atom	proton affinity (eV)
COC[OH+]CC(C)(C)C	O	8.575
C[OH+]COCC(C)(C)C	O	8.455

**COCOCC(C)=O**

ion formed	atom	proton affinity (eV)
C[OH+]COCC(C)=O	O	9.163
COCOCC(C)=[OH+]	O	9.112
COC[OH+]CC(C)=O	O	8.707

**COCOCC(F)(F)F**

ion formed	atom	proton affinity (eV)
C[OH+]COCC(F)(F)F	O	8.127

**COCOCC(F)F**

ion formed	atom	proton affinity (eV)
C[OH+]COCC(F)F	O	8.499
COC[OH+]CC(F)F	O	8.125

**COCOCC1CCC1**

ion formed	atom	proton affinity (eV)
COC[OH+]CC1CCC1	O	8.549
C[OH+]COCC1CCC1	O	8.442